Calculated enthalpies of isomers (isolated molecules, 298.15 K)

C10H18BrN3O4 (±0.3 kcal/mol):

{"isomer": "C[C@H]1C[C@@H](NCO)N(C(=O)O)[C@H](C(=O)CBr)CN1", "relative_enthalpy_kcal_per_mol": 0.0}
{"isomer": "C[C@H]1C[C@H](NCO)N(C(=O)O)[C@H](C(=O)CBr)CN1", "relative_enthalpy_kcal_per_mol": 1.6}
{"isomer": "C[C@H]1C[C@@H](NCO)N(C(=O)O)[C@@H](C(=O)CBr)CN1", "relative_enthalpy_kcal_per_mol": 2.6}
{"isomer": "C[C@H]1C[C@H](NCO)N(C(=O)O)[C@@H](C(=O)CBr)CN1", "relative_enthalpy_kcal_per_mol": 3.5}

C18H13N3O2 (±1 kcal/mol):

{"isomer": "Cc1[nH]c2cncnc2c1OC(=O)c1cccc2ccccc12", "relative_enthalpy_kcal_per_mol": 0.0}
{"isomer": "O=Cc1ccc2nocc2c1CCc1cccc2ncncc12", "relative_enthalpy_kcal_per_mol": 45.7}
{"isomer": "COC(=O)c1cc(C#C/C=C/c2ccc3[nH]ccc3c2)cnn1", "relative_enthalpy_kcal_per_mol": 73.3}

C10H13NO2 (±0.2 kcal/mol):

{"isomer": "N[C@H](COc1ccccc1)[C@H]1CO1", "relative_enthalpy_kcal_per_mol": 0.0}
{"isomer": "N[C@H](COc1ccccc1)[C@@H]1CO1", "relative_enthalpy_kcal_per_mol": 0.4}

C4H7FO4S (±0.5 kcal/mol):

{"isomer": "CS(=O)(=O)[C@H](F)CC(=O)O", "relative_enthalpy_kcal_per_mol": 0.0}
{"isomer": "CS(=O)(=O)C[C@H](F)C(=O)O", "relative_enthalpy_kcal_per_mol": 0.9}
{"isomer": "CS(=O)(=O)CC(=O)OCF", "relative_enthalpy_kcal_per_mol": 6.9}
{"isomer": "CS(=O)(=O)COC(=O)CF", "relative_enthalpy_kcal_per_mol": 16.1}
{"isomer": "C[S@](=O)COC(=O)OCF", "relative_enthalpy_kcal_per_mol": 20.5}

C10H15NO2Si (±0.6 kcal/mol):

{"isomer": "Cc1ccnc([Si](C)(C)C)c1C(=O)O", "relative_enthalpy_kcal_per_mol": 0.0}
{"isomer": "C#CC[C@H]1C(=O)NC(=O)[C@@H]1[Si](C)(C)C", "relative_enthalpy_kcal_per_mol": 22.2}
{"isomer": "C[Si](C)(C)[C@H]1NC(=O)[C@H]1c1ccco1", "relative_enthalpy_kcal_per_mol": 33.7}
{"isomer": "C[Si](C)(C)/C=N/C(=O)Cc1ccco1", "relative_enthalpy_kcal_per_mol": 38.8}
{"isomer": "C[Si](C)(C)c1cccc(C[N+](=O)[O-])c1", "relative_enthalpy_kcal_per_mol": 68.8}

C7H13N3O2S (±0.2 kcal/mol):

{"isomer": "NN[C@H]1C[C@H]2CC[C@H]2S[C@@H]1[N+](=O)[O-]", "relative_enthalpy_kcal_per_mol": 0.0}
{"isomer": "NN[C@H]1C[C@H]2CC[C@@H]2S[C@H]1[N+](=O)[O-]", "relative_enthalpy_kcal_per_mol": 3.4}
{"isomer": "NN[C@H]1C[C@@H]2CC[C@H]2S[C@H]1[N+](=O)[O-]", "relative_enthalpy_kcal_per_mol": 6.1}
{"isomer": "NN[C@H]1C[C@H]2CC[C@@H]2S[C@@H]1[N+](=O)[O-]", "relative_enthalpy_kcal_per_mol": 6.9}